Calculated conformers of O=C(O)c1cccnc1/C=N\O (gas phase, atoms numbered as in the SMILES, hydrogens last, ±0.1 kcal/mol):

conformer	shape	ΔE (kcal/mol)
1	O1-C2-O3-H13 -1°; O1-C2-C4-C5 162°; N8-C9-C10-N11 0°; C10-N11-O12-H18 0°; hydrogen bond O12-H···N8 1.71 Å	0.00
2	O1-C2-O3-H13 -1°; O1-C2-C4-C5 -23°; N8-C9-C10-N11 -1°; C10-N11-O12-H18 1°; hydrogen bond O12-H···N8 1.71 Å	0.69
3	O1-C2-O3-H13 -4°; O1-C2-C4-C5 -32°; N8-C9-C10-N11 130°; C10-N11-O12-H18 -177°	1.61
4	O1-C2-O3-H13 0°; O1-C2-C4-C5 -142°; N8-C9-C10-N11 -128°; C10-N11-O12-H18 179°	2.05